**Electron affinities of radicals (computed, isolated molecules, 298.15 K, ±0.03 eV)**

{"radical": "COC(=O)C(Oc1csc(N[NH])c1)C(F)(F)C(N)=O", "anion": "COC(=O)C(Oc1csc(N[NH-])c1)C(F)(F)C(N)=O", "electron_affinity_ev": 1.117}
{"radical": "COC(=O)C(Oc1csc([N]N)c1)C(F)(F)C(N)=O", "anion": "COC(=O)C(Oc1csc([N-]N)c1)C(F)(F)C(N)=O", "electron_affinity_ev": 1.784}
{"radical": "COC(=O)[C](c1cc[nH]n1)C1CO1", "anion": "COC(=O)[C-](c1cc[nH]n1)C1CO1", "electron_affinity_ev": 2.036}
{"radical": "COC(=O)C(S)SC1CCC[C](C(=O)Nc2ccccn2)SC1", "anion": "COC(=O)C(S)SC1CCC[C-](C(=O)Nc2ccccn2)SC1", "electron_affinity_ev": 2.125}
{"radical": "COC(=O)[C](S)SC1CCCC(C(=O)Nc2ccccn2)SC1", "anion": "COC(=O)[C-](S)SC1CCCC(C(=O)Nc2ccccn2)SC1", "electron_affinity_ev": 2.216}
{"radical": "[CH2]C(=O)C1(C(=O)OC)CCCOCC1", "anion": "[CH2-]C(=O)C1(C(=O)OC)CCCOCC1", "electron_affinity_ev": 2.286}
{"radical": "COC(=O)[C](OC1CCCC1(NN)C(=O)O)c1cnc(C)cn1", "anion": "COC(=O)[C-](OC1CCCC1(NN)C(=O)O)c1cnc(C)cn1", "electron_affinity_ev": 2.650}
{"radical": "COC(=O)C(P(C)C)[Si](C)([CH]C#N)c1nc(O)nc(Cl)c1C", "anion": "COC(=O)C(P(C)C)[Si](C)([CH-]C#N)c1nc(O)nc(Cl)c1C", "electron_affinity_ev": 2.663}
{"radical": "COC(=O)[C](Oc1csc(NN)c1)C(F)(F)C(N)=O", "anion": "COC(=O)[C-](Oc1csc(NN)c1)C(F)(F)C(N)=O", "electron_affinity_ev": 2.717}
{"radical": "COC(=O)C1(C(C)(C)C)NCC(OC(F)(F)F)C1[S]", "anion": "COC(=O)C1(C(C)(C)C)NCC(OC(F)(F)F)C1[S-]", "electron_affinity_ev": 2.742}
{"radical": "COC(=O)[C](P(C)C)[Si](C)(CC#N)c1nc(O)nc(Cl)c1C", "anion": "COC(=O)[C-](P(C)C)[Si](C)(CC#N)c1nc(O)nc(Cl)c1C", "electron_affinity_ev": 2.922}
{"radical": "COC(=O)[C](c1ccc(C#N)nn1)C(C)C", "anion": "COC(=O)[C-](c1ccc(C#N)nn1)C(C)C", "electron_affinity_ev": 2.936}
{"radical": "COC(=O)C([S])SC1CCCC(C(=O)Nc2ccccn2)SC1", "anion": "COC(=O)C([S-])SC1CCCC(C(=O)Nc2ccccn2)SC1", "electron_affinity_ev": 2.962}
{"radical": "COC(=O)C(S)SC1CCCC(C(=O)[N]c2ccccn2)SC1", "anion": "COC(=O)C(S)SC1CCCC(C(=O)[N-]c2ccccn2)SC1", "electron_affinity_ev": 3.207}
{"radical": "COC(=O)C(C1=N[N]C=C1)C1CO1", "anion": "COC(=O)C(c1cc[n-]n1)C1CO1", "electron_affinity_ev": 3.291}
{"radical": "COC(=O)C(Oc1csc(NN)c1)C(F)(F)C([NH])=O", "anion": "COC(=O)C(Oc1csc(NN)c1)C(F)(F)C([NH-])=O", "electron_affinity_ev": 3.779}
{"radical": "COC(=O)C(P(C)C)[Si](C)(CC#N)c1nc([O])nc(Cl)c1C", "anion": "COC(=O)C(P(C)C)[Si](C)(CC#N)c1nc([O-])nc(Cl)c1C", "electron_affinity_ev": 3.896}